Calculated conformers (gas phase, atoms numbered as in the SMILES, hydrogens last, ±0.4 kJ/mol):

COC(=O)[C@@H]1NCC[C@@H]([C@@H](C)N2CCC[C@H]2Oc2cccnn2)N1:

conformer: shape | ΔE (kJ/mol)
1: C1-O2-C3-O4 2°; O2-C3-C5-N6 154°; C8-C9-C10-C11 168°; C9-C10-N12-C13 150°; C15-C16-O17-C18 -132°; C3 on C5 axial; C10 on C9 equatorial | 0.00
2: C1-O2-C3-O4 3°; O2-C3-C5-N6 -158°; C8-C9-C10-C11 -46°; C9-C10-N12-C13 -68°; C15-C16-O17-C18 -177°; hydrogen bond N6-H···O4 2.21 Å | 12.39
3: C1-O2-C3-O4 0°; O2-C3-C5-N6 -68°; C8-C9-C10-C11 65°; C9-C10-N12-C13 176°; C15-C16-O17-C18 -85° | 23.32
4: C1-O2-C3-O4 1°; O2-C3-C5-N6 -20°; C8-C9-C10-C11 -74°; C9-C10-N12-C13 77°; C15-C16-O17-C18 -83° | 26.33
5: C1-O2-C3-O4 0°; O2-C3-C5-N6 -8°; C8-C9-C10-C11 -179°; C9-C10-N12-C13 -65°; C15-C16-O17-C18 -80° | 27.62

COC(=O)[C@@H]1NCC[C@@H]([C@H](C)N2CCC[C@@H]2Oc2cccnn2)N1:

1: C1-O2-C3-O4 0°; O2-C3-C5-N6 -31°; C8-C9-C10-C11 -179°; C9-C10-N12-C13 70°; C15-C16-O17-C18 177°; C3 on C5 axial; C10 on C9 equatorial | 0.00
2: C1-O2-C3-O4 1°; O2-C3-C5-N6 -17°; C8-C9-C10-C11 -59°; C9-C10-N12-C13 65°; C15-C16-O17-C18 172° | 4.08
3: C1-O2-C3-O4 1°; O2-C3-C5-N6 -177°; C8-C9-C10-C11 58°; C9-C10-N12-C13 171°; C15-C16-O17-C18 103°; hydrogen bond N6-H···O4 2.16 Å | 10.07
4: C1-O2-C3-O4 0°; O2-C3-C5-N6 -29°; C8-C9-C10-C11 -22°; C9-C10-N12-C13 -59°; C15-C16-O17-C18 81°; C3 on C5 axial; C10 on C9 equatorial | 10.46
5: C1-O2-C3-O4 -1°; O2-C3-C5-N6 157°; C8-C9-C10-C11 -51°; C9-C10-N12-C13 71°; C15-C16-O17-C18 89°; C3 on C5 axial; C10 on C9 equatorial | 18.01

C=CC/C=N/O:

1: C1-C2-C3-C4 117°; C2-C3-C4-N5 117°; C4-N5-O6-H13 180° | 0.00
2: C1-C2-C3-C4 -13°; C2-C3-C4-N5 117°; C4-N5-O6-H13 180° | 1.06
3: C1-C2-C3-C4 -120°; C2-C3-C4-N5 122°; C4-N5-O6-H13 179° | 2.51
4: C1-C2-C3-C4 126°; C2-C3-C4-N5 -2°; C4-N5-O6-H13 179° | 3.69